Acidities, calculated (gas phase, 298.15 K, ±0.5 kcal/mol)

CC(=O)OCC(N)CCN

| ion formed | atom | deprotonation enthalpy (kcal/mol) |
| --- | --- | --- |
| [CH2-]C(=O)OCC(N)CCN | C | 364.9 |
| CC(=O)OCC([NH-])CCN | N | 382.9 |
| CC(=O)OCC(N)CC[NH-] | N | 386.5 |

NN1CC(C2CC2)CC1=O

| ion formed | atom | deprotonation enthalpy (kcal/mol) |
| --- | --- | --- |
| NN1CC(C2CC2)[CH-]C1=O | C | 369.4 |
| [NH-]N1CC(C2CC2)CC1=O | N | 374.4 |

C#CC1CCCCC1N(C)C

| ion formed | atom | deprotonation enthalpy (kcal/mol) |
| --- | --- | --- |
| [C-]#CC1CCCCC1N(C)C | C | 376.6 |

O=C(C=CC1CC1)COc1ccccc1

| ion formed | atom | deprotonation enthalpy (kcal/mol) |
| --- | --- | --- |
| O=C(C=CC1CC1)[CH-]Oc1ccccc1 | C | 355.3 |